# Deprotonation enthalpies (calculated, isolated molecules, 298.15 K, from a machine-learned potential, ±2 kJ/mol)

## CSc1cnccc1NC(C)=O

{"ion_formed": "CSc1cnccc1[N-]C(C)=O", "atom": "N", "deprotonation_enthalpy_kj_per_mol": 1426}
{"ion_formed": "[CH2-]C(=O)Nc1ccncc1SC", "atom": "C", "deprotonation_enthalpy_kj_per_mol": 1499}

## CSc1cnccc1OC(C)=O

{"ion_formed": "[CH2-]C(=O)Oc1ccncc1SC", "atom": "C", "deprotonation_enthalpy_kj_per_mol": 1478}

## Cc1ccncc1C(N)=O

{"ion_formed": "Cc1ccncc1C([NH-])=O", "atom": "N", "deprotonation_enthalpy_kj_per_mol": 1469}